Isomers of C8H18BFNO4PS2, calculated (gas phase, 298.15 K, ±0.3 kcal/mol):

| isomer | relative enthalpy (kcal/mol) |
| --- | --- |
| C[C@H](B(O)O)[C@@H]1CS[C@H]([P@](C)[C@@H](F)S(N)(=O)=O)C1 | 0.0 |
| C[C@H](B(O)O)[C@H]1CS[C@H]([P@@](C)[C@H](F)S(N)(=O)=O)C1 | 2.7 |
| C[C@H](B(O)O)[C@@H]1CS[C@H]([P@](C)[C@H](F)S(N)(=O)=O)C1 | 2.9 |
| C[C@H](B(O)O)[C@H]1CS[C@H]([P@](C)[C@H](F)S(N)(=O)=O)C1 | 4.3 |